## Computed molecules in contact (gas phase, best geometry found, against the relaxed molecules far apart, ±0.4 kJ/mol)

pair: energy gained on contact (kJ/mol), closest contact
- O=CF with Cl: 16, O···H 2.06 Å
- Oc1cccs1 with N: 46, H···N 1.80 Å
- C[NH3+] with OC=O: 80, H···O 1.68 Å
- CN(C)[C@@H](O)S with CC=O: 17, H···O 2.57 Å
- C#CCC=C with Nc1ccccc1: 17, H···H 2.56 Å
- SC[SiH2]Br with C#C: 11, H···C 2.80 Å